Calculated enthalpies of homolysis (gas phase, 298.15 K, some bonds left out, ±0.5 kcal/mol):

Nc1ccncc1Br

| bond | radicals formed | enthalpy of homolysis (kcal/mol) |
| --- | --- | --- |
| C-Br | Nc1[c]cncc1 + [Br] | 83.9 |
| N-H | [NH]c1ccncc1Br + [H] | 96.6 |
| C-H | Nc1c[c]ncc1Br + [H] | 108.0 |
| C-H | Nc1ccn[c]c1Br + [H] | 108.1 |
| C-N | [NH2] + Brc1[c]ccnc1 | 109.0 |
| C-H | Nc1[c]cncc1Br + [H] | 113.4 |

c1cnc2occc2c1

| bond | radicals formed | enthalpy of homolysis (kcal/mol) |
| --- | --- | --- |
| C-H | [c]1ccc2ccoc2n1 + [H] | 108.9 |
| C-H | [c]1ccnc2occc12 + [H] | 112.8 |
| C-H | [c]1cnc2occc2c1 + [H] | 114.2 |
| C-H | [c]1cc2cccnc2o1 + [H] | 119.5 |
| C-H | [c]1coc2ncccc12 + [H] | 119.7 |

O=C(C[N+](=O)[O-])OCO

| bond | radicals formed | enthalpy of homolysis (kcal/mol) |
| --- | --- | --- |
| C-N | [CH2]C(=O)OCO + O=[N+][O-] | 51.2 |
| C-C | O=[C]OCO + [CH2][N+](=O)[O-] | 88.7 |
| C-O | [O]C(=O)C[N+](=O)[O-] + [CH2]O | 96.2 |
| C-O | O=[C]C[N+](=O)[O-] + [O]CO | 98.9 |
| C-H | O=C(C[N+](=O)[O-])O[CH]O + [H] | 99.0 |
| C-H | O=C([CH][N+](=O)[O-])OCO + [H] | 99.3 |
| C-O | [CH2]OC(=O)C[N+](=O)[O-] + [OH] | 101.2 |
| O-H | [O]COC(=O)C[N+](=O)[O-] + [H] | 107.7 |

NC(=O)CC(=O)CBr

| bond | radicals formed | enthalpy of homolysis (kcal/mol) |
| --- | --- | --- |
| C-Br | [CH2]C(=O)CC(N)=O + [Br] | 61.7 |
| C-C | [CH2]C(N)=O + O=[C]CBr | 80.2 |
| C-C | N[C]=O + [CH2]C(=O)CBr | 81.4 |
| C-C | NC(=O)C[C]=O + [CH2]Br | 82.1 |
| C-H | NC(=O)[CH]C(=O)CBr + [H] | 91.0 |
| C-H | NC(=O)CC(=O)[CH]Br + [H] | 91.1 |
| C-N | [NH2] + O=[C]CC(=O)CBr | 100.4 |
| N-H | [NH]C(=O)CC(=O)CBr + [H] | 114.0 |

C=CC1COC(CC)C1

| bond | radicals formed | enthalpy of homolysis (kcal/mol) |
| --- | --- | --- |
| C-H | C=C[C]1COC(CC)C1 + [H] | 82.9 |
| C-C | C=CC1C[CH]OC1 + [CH2]C | 85.2 |
| C-C | [CH2]C1CC(C=C)CO1 + [CH3] | 90.6 |
| C-H | C=CC1CO[C](CC)C1 + [H] | 93.0 |
| C-H | C=CC1[CH]OC(CC)C1 + [H] | 93.2 |
| C-H | C=CC1[CH]C(CC)OC1 + [H] | 98.4 |
| C-C | [CH]=C + CCC1C[CH]CO1 | 98.6 |
| C-H | C=CC1COC([CH]C)C1 + [H] | 99.7 |
| C-H | [CH2]CC1CC(C=C)CO1 + [H] | 101.7 |
| C-H | C=[C]C1COC(CC)C1 + [H] | 108.2 |
| C-H | [CH]=CC1COC(CC)C1 + [H] | 111.3 |

CC(=O)Oc1nccs1

| bond | radicals formed | enthalpy of homolysis (kcal/mol) |
| --- | --- | --- |
| C-O | C[C]=O + [O]c1nccs1 | 64.5 |
| C-O | CC([O])=O + [c]1nccs1 | 97.3 |
| C-H | [CH2]C(=O)Oc1nccs1 + [H] | 98.7 |
| C-H | CC(=O)Oc1n[c]cs1 + [H] | 114.8 |
| C-H | CC(=O)Oc1nc[c]s1 + [H] | 118.4 |

ON1C=CNC=C1

| bond | radicals formed | enthalpy of homolysis (kcal/mol) |
| --- | --- | --- |
| N-O | [OH] + C1=CNC=C[N]1 | 28.7 |
| O-H | [O]N1C=CNC=C1 + [H] | 65.2 |
| N-H | ON1C=C[N]C=C1 + [H] | 68.5 |
| C-H | ON1[C]=CNC=C1 + [H] | 97.0 |
| C-H | ON1C=[C]NC=C1 + [H] | 105.8 |

NCC=NCC=O

| bond | radicals formed | enthalpy of homolysis (kcal/mol) |
| --- | --- | --- |
| C-N | [N]=CCN + [CH2]C=O | 67.2 |
| C-C | [CH2]N=CCN + [CH]=O | 71.2 |
| C-N | [NH2] + [CH2]C=NCC=O | 74.8 |
| C-H | N[CH]C=NCC=O + [H] | 76.2 |
| C-H | NCC=N[CH]C=O + [H] | 80.8 |
| C-C | [CH2]N + [CH]=NCC=O | 84.2 |
| C-H | NCC=NC[C]=O + [H] | 89.7 |
| C-H | NC[C]=NCC=O + [H] | 97.4 |
| N-H | [NH]CC=NCC=O + [H] | 100.5 |